**Electron affinities of radicals, computed (gas phase, 298.15 K, ±0.6 kcal/mol)**

radical: anion | electron affinity (kcal/mol)
- Cc1ccc(C(C)C[NH])cc1: Cc1ccc(C(C)C[NH-])cc1 | 22.0
- Cc1ccc(C(C[NH])CC2CCC2)cc1: Cc1ccc(C(C[NH-])CC2CCC2)cc1 | 23.1
- Cc1ccc(C(C[NH])Cc2ccncc2)cc1: Cc1ccc(C(C[NH-])Cc2ccncc2)cc1 | 32.1
- Cc1ccc(CC([NH])CN)cc1: Cc1ccc(CC([NH-])CN)cc1 | 29.1
- Cc1ccc(CC(N)C[NH])cc1: Cc1ccc(CC(N)C[NH-])cc1 | 25.9
- N#Cc1ccc(CC(C[NH])c2ccncc2)cc1: N#Cc1ccc(CC(C[NH-])c2ccncc2)cc1 | 39.8
- NCC(CB([O])O)Cc1ccccc1: NCC(CB([O-])O)Cc1ccccc1 | 76.6